# Conformers, calculated (isolated molecules, atoms numbered as in the SMILES, hydrogens last, ±0.004 eV)

## C=CO[C@H](/C=C\P(C)C)CF

{"conformer": "1", "shape": "C1-C2-O3-C4 -2°; C2-O3-C4-C5 -77°; O3-C4-C5-C6 140°; C5-C6-P7-C8 -141°; O3-C4-C10-F11 70°", "delta_e_ev": 0.000}
{"conformer": "2", "shape": "C1-C2-O3-C4 -1°; C2-O3-C4-C5 -76°; O3-C4-C5-C6 142°; C5-C6-P7-C8 117°; O3-C4-C10-F11 70°", "delta_e_ev": 0.001}
{"conformer": "3", "shape": "C1-C2-O3-C4 172°; C2-O3-C4-C5 -72°; O3-C4-C5-C6 136°; C5-C6-P7-C8 -155°; O3-C4-C10-F11 -175°", "delta_e_ev": 0.035}
{"conformer": "4", "shape": "C1-C2-O3-C4 167°; C2-O3-C4-C5 -76°; O3-C4-C5-C6 118°; C5-C6-P7-C8 -138°; O3-C4-C10-F11 -178°", "delta_e_ev": 0.054}
{"conformer": "5", "shape": "C1-C2-O3-C4 1°; C2-O3-C4-C5 -156°; O3-C4-C5-C6 112°; C5-C6-P7-C8 -94°; O3-C4-C10-F11 68°", "delta_e_ev": 0.080}

## C=CO[C@H](/C=C\P(C)C)CO

{"conformer": "1", "shape": "C1-C2-O3-C4 -4°; C2-O3-C4-C5 -78°; O3-C4-C5-C6 136°; C5-C6-P7-C8 115°; O3-C4-C10-O11 59°", "delta_e_ev": 0.000}
{"conformer": "2", "shape": "C1-C2-O3-C4 -2°; C2-O3-C4-C5 -77°; O3-C4-C5-C6 142°; C5-C6-P7-C8 108°; O3-C4-C10-O11 -180°", "delta_e_ev": 0.007}
{"conformer": "3", "shape": "C1-C2-O3-C4 0°; C2-O3-C4-C5 -156°; O3-C4-C5-C6 146°; C5-C6-P7-C8 119°; O3-C4-C10-O11 61°", "delta_e_ev": 0.070}
{"conformer": "4", "shape": "C1-C2-O3-C4 1°; C2-O3-C4-C5 -69°; O3-C4-C5-C6 -36°; C5-C6-P7-C8 137°; O3-C4-C10-O11 61°", "delta_e_ev": 0.086}